Calculated enthalpies of isomers of C11H21N (gas phase, 298.15 K, ±2 kJ/mol):

| isomer | relative enthalpy (kJ/mol) |
| --- | --- |
| CN(C)[C@H]1CCC[C@H](C2CC2)C1 | 147 |
| C1CC[C@H]2CCNCC[C@@H]2CC1 | 73 |
| CN(C)[C@H]1CCC[C@H]2CCC[C@@H]21 | 62 |
| NC[C@@]12CCCC[C@H]1CCCC2 | 0 |